A relaxed molecule, computed positions (Å). Atoms in the order of the SMILES, hydrogens last

atom  x (Å)   y (Å)   z (Å)
C1    2.170   -1.758  1.940
S2    2.091   -0.618  0.546
C3    0.672   0.392   1.058
C4    0.768   1.738   0.340
O5    -0.303  2.586   0.676
C6    -0.654  -0.317  0.796
N7    -0.869  -0.629  -0.601
C8    -1.533  0.201   -1.437
C9    -1.622  -0.240  -2.874
O10   -2.055  1.244   -1.058
H11   1.267   -2.358  2.020
H12   2.339   -1.215  2.867
H13   3.014   -2.420  1.759
H14   0.760   0.571   2.131
H15   0.824   1.577   -0.742
H16   1.690   2.230   0.645
H17   -1.065  2.304   0.148
H18   -0.699  -1.245  1.365
H19   -1.476  0.317   1.122
H20   -0.329  -1.376  -1.003
H21   -1.085  -1.164  -3.071
H22   -1.229  0.553   -3.504
H23   -2.672  -0.375  -3.126

Bonds of each atom but hydrogen, with their lengths:
C1: S2 1.803, H11 1.087, H12 1.088, H13 1.088
S2: C1 1.803, C3 1.815
C3: S2 1.815, C4 1.529, C6 1.526, H14 1.091
C4: C3 1.529, O5 1.407, H15 1.095, H16 1.089
O5: C4 1.407, H17 0.969
C6: C3 1.526, N7 1.447, H18 1.089, H19 1.088
N7: C6 1.447, C8 1.352, H20 1.006
C8: N7 1.352, C9 1.506, O10 1.226
C9: C8 1.506, H21 1.087, H22 1.086, H23 1.088
O10: C8 1.226

Double bond: C8=O10

C3 [C@@H]: H14, C4, C6 clockwise seen from S2

SMILES: CS[C@@H](CO)CNC(C)=O